Isomers, computed (isolated molecules, 298.15 K)

C5H8N2O5S (±2 kJ/mol):

isomer,enthalpy above the lowest of these (kJ/mol)
CS(=O)(=O)CC(=O)O/N=C/C(N)=O,0.0
CS(=O)(=O)/C=N/OC(=O)CC(N)=O,21.5

C9H12N10O3S (±1.4 kJ/mol):

isomer,enthalpy above the lowest of these (kJ/mol)
C[C@H]1[C@H](NO)NO[C@H]1/N=N/c1[nH]ncc1C(=O)Nc1nnsn1,0.0
C[C@H]1[C@H](NO)NO[C@@H]1/N=N/c1[nH]ncc1C(=O)Nc1nnsn1,0.6

C13H13ClO2S (±1.1 kJ/mol):

isomer,enthalpy above the lowest of these (kJ/mol)
CS(=O)(=O)/C=C/C=C/C=C/c1ccc(Cl)cc1,0.0
CS(=O)(=O)/C=C/C=C\C=C\c1ccc(Cl)cc1,5.4
CS(=O)(=O)/C=C/C=C/C=C\c1ccc(Cl)cc1,10.4
CS(=O)(=O)/C=C/C=C\C=C/c1ccc(Cl)cc1,17.2